Bracelet cut from zinc oxide, Zn23O23, heated, 1.5 ps at each temperature, calculated:

temperature (K)	bonds left from before heating	pieces	outcome
300	100%	1	holds its shape
700	96%	1	holds its shape
1100	96%	1	holds its shape
1600	86%	1	bends but holds
2200	82%	1	rearranges

Relaxed (Å):
Zn -5.17 -2.07 -0.28
Zn -6.81 4.10 -0.84
O -5.11 -3.19 -1.68
O -5.78 -0.43 0.45
O -7.35 2.43 -0.84
O -6.40 5.79 -0.92
Zn -4.04 -4.58 -1.57
Zn -4.82 -0.64 2.15
Zn -6.55 1.01 -0.21
Zn -5.02 6.63 -0.24
O -2.96 -5.95 -1.42
O -4.22 -2.33 1.45
O -3.71 7.52 0.50
Zn -1.75 -6.07 -0.10
Zn -3.01 -3.59 1.63
Zn -2.24 8.17 -0.21
O -1.86 -4.91 1.57
O -1.01 8.49 -1.68
O -0.60 9.12 -0.20
Zn -0.11 -5.31 2.12
Zn 0.87 8.43 -1.28
O -0.15 -6.74 0.59
O 2.56 8.13 -1.67
Zn 1.61 -6.91 0.58
Zn 2.20 -5.12 2.66
Zn 3.58 7.13 -0.62
O 3.14 -6.51 1.37
O 5.08 6.28 -0.04
O 2.78 6.26 1.10
Zn 4.72 -5.51 1.40
Zn 4.60 -2.84 3.31
Zn 6.35 4.96 -0.01
Zn 4.20 5.23 1.53
O 6.31 -5.10 0.65
O 3.93 -4.42 2.90
O 5.33 -1.29 3.58
O 7.54 3.60 -0.18
O 5.61 4.12 1.73
Zn 6.91 -3.47 0.75
Zn 6.41 -0.61 2.30
Zn 8.25 2.21 -1.03
Zn 6.57 2.60 1.39
O 7.38 -1.78 0.98
O 8.71 0.56 -1.42
O 7.08 0.87 1.36
Zn 7.97 -0.34 -0.02

Cactus cut from copper, Cu38:

Root-mean-square spreads of the atoms along three axes (Å): as cut 3.8 × 2.5 × 1.3, relaxed 2.6 × 2.2 × 1.5

Energy released: 13.9 eV, error not measured

As cut (Å):
Cu (-5.40, -0.00, 8.97); Cu (-3.61, 0.02, 7.21); Cu (-3.61, -0.03, 10.78); Cu (-3.61, 1.81, 5.37); Cu (-3.55, 1.84, 8.99); Cu (-1.78, 0.01, 1.80); Cu (-1.81, 0.00, 5.38); Cu (-1.81, -0.02, 8.97); Cu (-0.00, -1.78, -1.79); Cu (-0.04, -1.80, 1.80); Cu (-0.02, -1.80, 5.37); Cu (0.02, -1.79, 8.99); Cu (0.03, 0.00, -0.00); Cu (0.00, 0.04, 3.59); Cu (0.00, -0.00, 7.22); Cu (0.01, -0.00, 10.78); Cu (0.02, 1.79, -1.84); Cu (-0.01, 1.79, 1.83); Cu (-0.03, 1.81, 5.38); Cu (-0.01, 1.83, 8.97); Cu (1.77, -1.80, 0.01); Cu (1.81, -1.79, 3.60); Cu (1.78, -1.82, 7.15); Cu (1.82, -1.75, 10.78); Cu (1.81, 0.05, -1.80); Cu (1.83, -0.01, 1.75); Cu (1.82, -0.01, 5.39); Cu (1.81, -0.01, 8.97); Cu (1.77, 1.78, -0.00); Cu (1.78, 1.82, 3.60); Cu (1.78, 1.78, 7.18); Cu (1.78, 1.81, 10.74); Cu (3.58, -0.02, 3.60); Cu (3.60, -0.00, 7.18); Cu (5.37, 0.04, 5.41); Cu (5.38, 0.02, 9.01); Cu (5.40, 1.79, 3.62); Cu (5.37, 1.81, 7.19)

Relaxed (Å):
Cu -3.87 0.48 7.86
Cu -2.64 -0.62 6.04
Cu -1.78 1.27 9.21
Cu -2.62 1.41 4.47
Cu -2.05 1.60 6.87
Cu -1.91 0.35 2.21
Cu -2.77 -1.31 3.78
Cu -1.98 -0.93 8.33
Cu -0.44 -0.81 0.53
Cu -0.69 -1.91 2.70
Cu -0.69 -2.21 5.35
Cu -0.10 -2.35 7.80
Cu 0.60 0.29 2.44
Cu -0.80 -0.03 4.38
Cu -0.22 -0.19 6.75
Cu 0.26 -0.18 9.17
Cu -0.47 1.60 0.66
Cu -0.60 2.32 3.07
Cu -0.19 2.13 5.46
Cu 0.19 2.02 7.91
Cu 1.62 -1.75 1.55
Cu 1.36 -1.70 3.91
Cu 1.72 -1.88 6.27
Cu 2.13 -1.82 8.67
Cu 1.78 0.37 0.35
Cu 2.92 0.36 2.80
Cu 1.56 0.37 5.06
Cu 2.04 0.30 7.54
Cu 1.59 2.41 1.64
Cu 1.75 2.48 3.98
Cu 2.12 2.48 6.41
Cu 2.46 2.22 8.85
Cu 3.58 -1.05 4.75
Cu 3.99 -1.14 7.16
Cu 5.56 -0.00 5.70
Cu 3.60 0.05 9.31
Cu 3.79 1.42 4.88
Cu 4.23 1.34 7.28

Chain link cut from germanium, Ge49H78, heated, 1.5 ps at each temperature:

temperature (K)  bonds left from before heating  pieces  outcome
300              100%                            1       holds its shape
700              100%                            1       holds its shape
1100             100%                            1       holds its shape
1600             100%                            1       holds its shape
2200             98%                             1       bends but holds

Cup cut from zinc oxide, Zn21O21:

Root-mean-square spreads of the atoms along three axes (Å): as cut 3.7 × 2.8 × 1.9, relaxed 3.4 × 2.1 × 1.5

Energy released: 41.6 eV, ±2%

Pyramid cut from table salt, Na18Cl18, heated, 1.5 ps at each temperature:

temperature (K): 300, 700, 1100, 1600, 2200
bonds left from before heating: 97%, 91%, 82%, 74%, 42%
pieces: 1, 1, 1, 1, 2
outcome: holds its shape, bends but holds, rearranges, rearranges, loses its order and sheds a piece

Pieces at the end of 2200 K: Na17Cl17 and NaCl

Snake cut from copper, Cu34:

Root-mean-square spreads of the atoms along three axes (Å): as cut 6.2 × 2.0 × 1.0, relaxed 3.0 × 1.7 × 1.5

Energy released: 15.2 eV, error not measured